Reaction enthalpies from bond strengths (calculated, isolated molecules, 298.15 K, bond dissociation enthalpies in kJ/mol, ±2 kJ/mol)

OCc1cc(-c2ccncc2)no1 + CCl -> C + OCc1cc(-c2ccnc(Cl)c2)no1
Broken: H-C in OCc1cc(-c2ccncc2)no1 450.5, C-Cl in CCl 349.7
Formed: H-C in C 438.0, C-Cl in OCc1cc(-c2ccnc(Cl)c2)no1 389.7
ΔH = 800.2 - 827.7 = -27.5 kJ/mol

OCc1cc(Cl)on1 + Cl -> ClCc1cc(Cl)on1 + O
Broken: C-O in OCc1cc(Cl)on1 351.8, Cl-H in Cl 431.1
Formed: C-Cl in ClCc1cc(Cl)on1 306.4, O-H in O 496.4
ΔH = 782.9 - 802.8 = -19.9 kJ/mol

OCc1cc(F)no1 + S -> OCS + Fc1ccon1
Broken: C-C in OCc1cc(F)no1 445.7, S-H in S 380.5
Formed: C-S in OCS 304.6, C-H in Fc1ccon1 497.6
ΔH = 826.2 - 802.2 = 24.0 kJ/mol

OCc1ccno1 + Cl -> OC(Cl)c1ccno1 + [H][H]
Broken: C-H in OCc1ccno1 351.5, Cl-H in Cl 431.1
Formed: C-Cl in OC(Cl)c1ccno1 289.8, H-H in [H][H] 435.4
ΔH = 782.6 - 725.2 = 57.4 kJ/mol